Computed bonds broken and formed (isolated molecules, 298.15 K, bond dissociation enthalpies in kJ/mol, ±2 kJ/mol)

NCc1cccnc1C(=O)O + water (O) -> NCc1cccnc1O + formic acid (O=CO)
Broken: C-C in NCc1cccnc1C(=O)O 427.3, O-H in water (O) 496.4
Formed: C-O in NCc1cccnc1O 482.5, C-H in formic acid (O=CO) 411.6
ΔH = 923.7 - 894.1 = 29.6 kJ/mol